## Conformers of C=C(C)[C@H]1CC[C@H]1CC#N (computed, isolated molecules, atoms numbered as in the SMILES, hydrogens last, ±0.4 kJ/mol)

conformer: shape, ΔE (kJ/mol)
1: C1-C2-C4-C5 1°; C6-C7-C8-C9 -71°, 0.0
2: C1-C2-C4-C5 -9°; C6-C7-C8-C9 178°, 1.3
3: C1-C2-C4-C5 -4°; C6-C7-C8-C9 38°, 4.3
4: C1-C2-C4-C5 -162°; C6-C7-C8-C9 50°, 9.4
5: C1-C2-C4-C5 -173°; C6-C7-C8-C9 -72°, 11.2